# Bond dissociation enthalpies (calculated, isolated molecules, 298.15 K, some bonds left out, from a machine-learned potential, ±1.8 kJ/mol)

## CSSCC1CCC1

bond: radicals formed; bond dissociation enthalpy (kJ/mol)
C-S: [CH3] + [S]SCC1CCC1; 244
C-S: CS[S] + [CH2]C1CCC1; 246
S-S: C[S] + [S]CC1CCC1; 272
C-C: [CH2]SSC + [CH]1CCC1; 358
C-H: CSS[CH]C1CCC1 + [H]; 392
C-H: [CH2]SSCC1CCC1 + [H]; 398
C-H: CSSC[C]1CCC1 + [H]; 404
C-H: CSSCC1C[CH]C1 + [H]; 418
C-H: CSSCC1[CH]CC1 + [H]; 420

## CSSCC=O

C-S: CS[S] + [CH2]C=O; 214
C-S: [CH3] + O=CCS[S]; 253
S-S: C[S] + O=CC[S]; 272
C-C: [CH2]SSC + [CH]=O; 323
C-H: CSS[CH]C=O + [H]; 358
C-H: CSSC[C]=O + [H]; 374
C-H: [CH2]SSCC=O + [H]; 402

## CSSCCC#N

C-S: CS[S] + [CH2]CC#N; 250
C-S: [CH3] + N#CCCS[S]; 250
S-S: C[S] + N#CCC[S]; 274
C-C: [CH2]SSC + [CH2]C#N; 324
C-H: CSSC[CH]C#N + [H]; 386
C-H: CSS[CH]CC#N + [H]; 397
C-H: [CH2]SSCCC#N + [H]; 401
C-C: [CH2]CSSC + [C]#N; 499

## CSSCCN

C-S: [CH3] + NCCS[S]; 246
C-S: CS[S] + [CH2]CN; 252
S-S: C[S] + NCC[S]; 271
C-C: [CH2]SSC + [CH2]N; 326
C-N: [CH2]CSSC + [NH2]; 357
C-H: CSSC[CH]N + [H]; 379
C-H: [CH2]SSCCN + [H]; 398
C-H: CSS[CH]CN + [H]; 399
N-H: CSSCC[NH] + [H]; 420

## CSSCCc1ccccc1

C-S: [CH3] + [S]SCCc1ccccc1; 245
C-S: CS[S] + [CH2]Cc1ccccc1; 251
S-S: C[S] + [S]CCc1ccccc1; 272
C-C: [CH2]SSC + [CH2]c1ccccc1; 303
C-H: CSSC[CH]c1ccccc1 + [H]; 367
C-H: CSS[CH]Cc1ccccc1 + [H]; 393
C-H: [CH2]SSCCc1ccccc1 + [H]; 398
C-C: [CH2]CSSC + [c]1ccccc1; 427
C-H: CSSCCc1c[c]ccc1 + [H]; 471
C-H: CSSCCc1[c]cccc1 + [H]; 471
C-H: CSSCCc1cc[c]cc1 + [H]; 473

## CSSCF

C-S: CS[S] + [CH2]F; 252
C-S: [CH3] + FCS[S]; 261
S-S: C[S] + FC[S]; 270
C-H: [CH2]SSCF + [H]; 403
C-H: CSS[CH]F + [H]; 405
C-F: [CH2]SSC + [F]; 444

## CSSCO

C-S: CS[S] + [CH2]O; 238
C-S: [CH3] + OCS[S]; 247
S-S: C[S] + OC[S]; 271
C-O: [CH2]SSC + [OH]; 374
C-H: CSS[CH]O + [H]; 379
C-H: [CH2]SSCO + [H]; 398